Geometry, calculated (gas phase, Å, at the energy minimum)

23
C8H13NO
H 2.9974 1.3021 -0.4923
H -0.4242 1.4521 -1.8130
H -1.7686 0.3247 -1.7681
H -2.5712 -0.4979 0.5666
H 1.2939 1.9801 -0.6813
C -0.5385 -0.9574 0.4966
O -0.1579 -1.9114 1.1298
H -0.6230 1.8180 0.6490
H 2.0881 -1.9697 0.2329
H -1.3768 -0.7774 2.8047
H -0.0638 -1.2922 -1.5653
C -1.6525 -0.0269 0.9544
C -1.4025 1.2422 0.1501
C 2.3942 -1.3188 -0.5853
C 0.0113 -0.4699 -0.8504
N -1.6399 0.1114 2.3943
H -2.2877 1.8689 0.0580
H 3.4235 -1.0051 -0.4271
H 2.3465 -1.9113 -1.5013
C 1.9395 1.1170 -0.6164
H -2.5530 0.3556 2.7491
C -0.9154 0.7001 -1.2007
C 1.4805 -0.1343 -0.6844
SMILES: C=C(C)[C@@H]1CC[C@H](N)C1=O

45
C18H22N2O2S
C 0.6026 -1.4755 1.4860
C -0.6084 -1.1739 0.6133
H -5.2377 -1.9105 -2.0558
H -3.4480 -0.5369 2.6076
H 2.4426 3.7758 -1.7211
H 0.9278 1.9580 -2.2020
H 1.2430 3.9180 -0.4338
H -0.3321 -3.0334 -0.4658
C 4.9608 4.9021 0.2901
C -0.0797 -0.3104 -0.5324
H -4.2648 -0.0791 0.3406
H 4.7470 1.7036 -0.6311
C -1.1169 -2.5408 0.1070
S 0.4439 1.2799 0.0445
H -1.9661 0.5060 0.8064
C 3.1373 2.9633 0.1615
H 0.4248 -0.0552 -2.5684
C -1.7018 -0.3689 1.4029
N -3.5101 -2.8854 -2.5874
C 4.1333 4.0256 0.2448
C -4.0294 -1.1055 0.6358
H 1.5824 -1.2261 1.0963
C -3.0075 -1.0790 1.7697
C 2.0173 3.2757 -0.8499
C -4.2356 -2.1789 -1.7617
H 3.7179 0.8990 0.5411
H 3.2453 1.3479 -2.4012
C -2.3409 -2.4568 -0.7343
H 2.6437 0.0262 -1.4093
H -1.3108 -3.1665 0.9767
H -2.8156 -2.0881 2.1300
O -0.6154 -2.3650 3.1276
N 0.6582 -2.0352 2.6308
O -2.2935 -3.0698 -1.9358
C 3.7186 1.5948 -0.2952
C 2.8065 1.1015 -1.4319
H -4.9622 -1.5437 0.9974
C -3.5511 -1.8708 -0.5534
H -0.2984 -1.6818 -2.1259
C 0.0256 -0.7046 -1.8046
H 5.6890 5.6725 0.3396
H 2.6881 2.8412 1.1478
H -1.2416 0.0108 2.3137
C 1.5114 1.9012 -1.2849
H -0.3996 -2.7614 3.9748
SMILES: C#C[C@@H]1CC[C@@H](SC(=C)[C@@]2(/C=N\O)CCCc3cnoc3C2)C1

45
C18H22N2O2S
C -2.9002 0.4379 0.0421
H -4.8582 1.9332 -1.5947
C 3.2341 0.6306 2.4916
H -1.1889 -3.5592 -1.3588
H -3.5233 0.3121 0.9265
O -4.6422 1.5194 -0.7559
C 6.5995 0.4902 1.3637
C -2.1512 -3.0538 -1.4834
C 1.8780 1.2353 2.1299
H 7.6568 0.5078 1.4555
H 2.5970 3.1612 1.5533
C -0.6620 0.6778 1.0390
H 1.3967 2.5367 0.4304
C -2.6097 -2.5206 -0.1288
H -0.4022 2.4696 2.1421
H 3.0294 1.2119 -0.6962
H 4.1677 2.3367 0.0232
C 3.9447 0.4627 1.1348
H -0.6201 -2.0505 0.5386
N -2.2406 -0.9214 -4.5249
H -2.9901 -2.8327 -4.4013
H -2.7777 -3.3727 0.5323
C -0.8304 -0.0234 -1.3214
C 3.3883 1.6131 0.2490
H -2.8549 -3.8146 -1.8237
C -1.6131 -1.5951 0.5726
N -3.3351 1.0656 -0.9734
C -2.0460 -1.9957 -2.5325
C 5.3986 0.4657 1.2546
H 3.1667 -0.3020 3.0494
C -1.5122 -0.1375 0.0557
H 0.1915 -0.3951 -1.2141
H 1.3866 1.6730 2.9969
H -1.9347 2.3512 1.1276
S 0.8464 -0.1198 1.4988
H 3.6416 -0.4913 0.7017
H -3.5740 -2.0209 -0.2461
H 3.7797 1.3528 3.1009
C 2.2440 2.2575 1.0522
O -1.6098 -0.0995 -3.5968
H -0.7692 1.0276 -1.6004
C -2.4914 -2.0310 -3.8803
C -1.0163 1.8949 1.4663
C -1.5082 -0.7525 -2.4249
H -1.8857 -1.5350 1.6291
SMILES: C#C[C@@H]1CC[C@@H](SC(=C)[C@]2(/C=N/O)CCCc3cnoc3C2)C1

45
C18H22N2O2S
C -1.3750 -1.0406 2.1259
O -3.2035 -3.1808 -0.0751
N -1.8362 -0.1166 2.8674
H 3.7663 -0.9223 0.5696
H -5.7794 -1.5120 -0.8650
S 1.6530 -0.9503 -0.5658
C -3.3306 0.3569 -1.0224
C -1.0952 0.6758 0.2612
H -2.6693 0.1230 4.5178
H 4.1143 2.6816 -1.1556
H 2.4608 -0.6552 2.2421
H -0.5677 0.7981 -0.6884
H -2.5501 2.1493 -0.1614
H -1.3960 -2.0757 2.4648
C 3.2868 1.1868 0.1766
H 3.9793 -1.2526 -2.0574
N -4.5761 -3.0755 -0.2855
C -2.6332 -1.9877 -0.3261
H 0.8098 -0.5165 3.0485
H 4.1964 1.4174 0.7338
H -4.2895 0.8524 -1.1770
O -2.3135 -0.6501 4.0744
C 4.0925 -0.3203 -1.5060
C 1.0338 3.3038 -1.6087
C 3.3058 -0.2975 -0.1932
C -3.5711 -1.0801 -0.6956
C 3.5721 0.8980 -2.2682
H -3.0949 0.9796 1.0225
H -0.7193 -1.6796 -1.1552
C 1.3861 -0.6501 2.1454
C -0.7469 -0.7354 0.7931
H 5.1507 -0.1980 -1.2663
H -2.7827 0.4389 -1.9660
C 2.0608 2.7024 -1.4122
H -0.6412 1.3854 0.9547
H 4.2765 1.2612 -3.0134
H -0.7650 -2.8195 0.1823
C -1.1624 -1.8689 -0.1751
C -4.7733 -1.8333 -0.6478
H 2.6424 0.6538 -2.7784
H 0.1313 3.8347 -1.7823
C -2.5605 1.0836 0.0794
C 3.2959 1.9611 -1.1726
C 0.7791 -0.7817 0.9606
H 2.4390 1.4567 0.8005
SMILES: C#C[C@@H]1CC[C@H](SC(=C)[C@@]2(/C=N/O)CCCc3cnoc3C2)C1

19
C4H10BNO3
B -0.2480 -0.0979 2.5620
O -1.3786 -1.0544 0.1105
H 0.1546 1.4428 1.0595
C 0.2724 0.3578 1.1316
C 1.1317 0.8790 -1.5991
H 0.2053 -1.1059 -3.0666
H 1.3496 0.1862 1.0812
N 0.0508 -0.0304 -1.2895
H 1.9720 0.3359 -2.0354
H 1.4740 1.3998 -0.7145
H 0.0412 0.1113 4.4590
H -1.2506 -1.4291 -2.0950
C -0.5672 -0.6621 -2.4385
C -0.4165 -0.2964 -0.0468
O -1.2785 -0.9478 2.7437
O 0.4139 0.4292 3.6339
H -1.6009 -1.2085 1.8597
H -1.1158 0.0726 -3.0301
H 0.7906 1.6180 -2.3255
SMILES: CN(C)C(=O)CB(O)O